Vibrations of OCCOCOCc1ccc(F)cc1, C10H13FO3 (computed, gas phase, harmonic)

Vibrational wavenumbers, cm⁻¹: 16, 24, 39, 49, 95, 140, 172, 211, 287, 301, 328, 376, 397, 418, 423, 425, 495, 512, 581, 643, 654, 718, 779, 834, 844, 846, 864, 915, 943, 962, 981, 1009, 1035, 1036, 1085, 1113, 1117, 1135, 1162, 1175, 1188, 1238, 1246, 1264, 1270, 1289, 1320, 1333, 1346, 1388, 1400, 1407, 1441, 1444, 1453, 1506, 1508, 1513, 1521, 1553, 1646, 1659, 3009, 3028, 3038, 3047, 3081, 3099, 3109, 3113, 3182, 3187, 3216, 3217, 3826
Zero-point energy: 582 kJ/mol
Entropy at 298.15 K (vibrations below 60 cm^-1 counted as 60): 488.6 J/(mol K)
Rotational constants (GHz): 1.543, 0.289, 0.265